# Conformers of CC(=O)N[C@@H]1CNC[C@H]2CCC[C@@H]21, computed (isolated molecules, atoms numbered as in the SMILES, hydrogens last, machine-learned potential, ±0.4 kJ/mol)

| conformer | shape | energy above the lowest (kJ/mol) |
| --- | --- | --- |
| 1 | C1-C2-N4-C5 -177°; C2-N4-C5-C6 -81°; N4 on C5 axial; C10 on C9 equatorial; C12 on C13 equatorial | 0.00 |
| 2 | C1-C2-N4-C5 -176°; C2-N4-C5-C6 -143°; N4 on C5 axial; C10 on C9 equatorial; C12 on C13 equatorial | 1.61 |
| 3 | C1-C2-N4-C5 10°; C2-N4-C5-C6 -143°; N4 on C5 axial; C10 on C9 equatorial; C12 on C13 equatorial | 9.51 |
| 4 | C1-C2-N4-C5 -4°; C2-N4-C5-C6 -91°; N4 on C5 axial; C10 on C9 equatorial; C12 on C13 equatorial | 10.16 |
| 5 | C1-C2-N4-C5 179°; C2-N4-C5-C6 -150° | 23.18 |